Reaction enthalpies from bond strengths (calculated, gas phase, 298.15 K, bond dissociation enthalpies in kJ/mol, machine-learned potential, ±1.8 kJ/mol):

FC1NC1[SiH3] + ammonia (N) -> NC1NC1[SiH3] + hydrogen fluoride (F)
Broken: C-F in FC1NC1[SiH3] 502.6, N-H in ammonia (N) 448.6
Formed: C-N in NC1NC1[SiH3] 398.1, F-H in hydrogen fluoride (F) 570.3
ΔH = 951.2 - 968.4 = -17.2 kJ/mol

NC1NC1CO + methane (C) -> COCC1NC1N + hydrogen ([H][H])
Broken: O-H in NC1NC1CO 447.4, C-H in methane (C) 438.0
Formed: O-C in COCC1NC1N 348.9, H-H in hydrogen ([H][H]) 435.4
ΔH = 885.4 - 784.3 = 101.1 kJ/mol